**Calculated geometry and vibrations (gas phase, Å, at the energy minimum)**

O=CC(=O)/C=C/[C@@H](O)F, C5H5FO3:

Frequencies (harmonic, cm-1): 34, 104, 108, 127, 135, 240, 267, 344, 435, 512, 540, 554, 647, 685, 857, 910, 982, 1009, 1021, 1036, 1172, 1207, 1245, 1311, 1342, 1364, 1381, 1481, 1700, 1741, 1772, 2984, 3044, 3190, 3227, 3849
Zero-point energy: 60.8 kcal/mol
Entropy at 298.15 K (vibrations below 60 cm^-1 counted as 60): 401.6 J/(mol K)
Rotational constants (GHz): 3.330, 0.771, 0.646

14
O=CC(=O)/C=C/[C@@H](O)F
O 2.368 0.502 -2.164
C 1.651 -0.672 -0.194
C 2.612 -0.326 -1.325
F -2.854 -0.641 0.946
C -1.897 0.360 0.853
O 2.011 -1.500 0.618
H 0.164 0.778 -0.923
C -0.558 -0.291 0.752
H -0.345 -1.055 1.488
C 0.351 0.027 -0.171
H 3.550 -0.903 -1.299
H -2.931 1.652 -0.105
H -1.987 0.932 1.780
O -2.136 1.137 -0.255

O=CC(=O)/C=C\[C@@H](O)F, C5H5FO3:

Frequencies (harmonic, cm-1): 25, 66, 123, 181, 222, 239, 333, 397, 494, 546, 627, 645, 721, 735, 776, 899, 916, 1010, 1013, 1027, 1187, 1211, 1259, 1364, 1368, 1398, 1448, 1514, 1673, 1725, 1774, 2992, 3117, 3174, 3203, 3614
Zero-point energy: 61.5 kcal/mol
Entropy at 298.15 K (vibrations below 60 cm^-1 counted as 60): 390.4 J/(mol K)
Rotational constants (GHz): 3.519, 0.941, 0.861

14
O=CC(=O)/C=C\[C@@H](O)F
F -0.842 -1.408 1.784
C 0.888 0.808 -0.082
C -1.261 -0.467 -0.306
H 0.957 -1.700 0.087
H -0.937 1.478 -1.005
C -0.905 -1.741 0.432
C 1.428 2.234 -0.111
O 0.243 -2.356 0.035
C -0.501 0.619 -0.513
H -1.710 -2.465 0.332
O 1.667 -0.061 0.274
H -2.280 -0.428 -0.669
H 2.444 2.326 0.303
O 0.808 3.162 -0.561

N#C[C@@](N)(CCl)Cc1cccs1, C8H9ClN2S:

Frequencies (harmonic, cm-1): 33, 65, 80, 104, 151, 167, 214, 252, 286, 306, 347, 377, 409, 496, 567, 574, 608, 643, 697, 711, 737, 763, 799, 856, 870, 879, 901, 924, 926, 1036, 1055, 1078, 1100, 1147, 1194, 1245, 1253, 1285, 1318, 1347, 1373, 1398, 1471, 1477, 1485, 1578, 1659, 2277, 3051, 3097, 3106, 3172, 3214, 3228, 3257, 3501, 3587
Zero-point energy: 99.7 kcal/mol
Entropy at 298.15 K (vibrations below 60 cm^-1 counted as 60): 458.8 J/(mol K)
Rotational constants (GHz): 1.196, 0.452, 0.415

21
N#C[C@@](N)(CCl)Cc1cccs1
C -0.472 -1.744 0.810
H -1.701 3.820 -1.289
C -1.335 3.006 -0.688
C 0.718 -1.288 0.049
H 1.688 -3.075 -0.053
C 0.031 1.173 0.267
H -0.462 -0.646 -1.648
H 2.081 -2.195 1.265
N 1.876 -2.136 0.276
H -1.420 0.802 1.818
H 1.271 -0.915 -1.982
C 1.086 0.140 0.511
H 2.012 0.397 -0.003
H 1.312 0.091 1.578
N -1.363 -2.099 1.457
C -1.133 1.385 0.956
S 0.166 2.270 -1.053
H -2.865 2.755 0.810
C 0.399 -1.273 -1.441
Cl 0.027 -2.904 -2.050
C -1.917 2.436 0.408